Computed heats of reaction (gas phase, 298.15 K, from a machine-learned potential, ±3 kJ/mol)

reaction: type; reaction enthalpy (kJ/mol)
- CN(C)CC(N)CCN + methane (C) ⇌ CC(N)CN(C)C + ethylamine (CCN): exchange of groups with methane; 12
- CN(C)CC(N)CCN + chlorine (ClCl) ⇌ CN(CCl)CC(N)CCN + hydrogen chloride (Cl): chlorination of a saturated carbon; -137
- CN(C)CC(N)CCN + chlorine (ClCl) ⇌ CN(C)CC(N)(Cl)CCN + hydrogen chloride (Cl): chlorination of a saturated carbon; -143
- CN(C)CC(N)CCN + methane (C) ⇌ CCC(N)CN(C)C + methylamine (CN): exchange of groups with methane; 21
- CN(C)CC(N)CCO + chlorine (ClCl) ⇌ CN(C)CC(N)CC(O)Cl + hydrogen chloride (Cl): chlorination of a saturated carbon; -141
- CN(C)CC(N)CCO ⇌ C=CC(N)CN(C)C + water (O): loss of water; 51
- CN(C)CC(N)CCO + methane (C) ⇌ CCC(N)CN(C)C + methanol (CO): exchange of groups with methane; 35
- CN(C)CC(N)CCO + chlorine (ClCl) ⇌ CN(C)C(Cl)C(N)CCO + hydrogen chloride (Cl): chlorination of a saturated carbon; -147
- CN(C)CC(N)CS + chlorine (ClCl) ⇌ CN(C)CC(N)C(S)Cl + hydrogen chloride (Cl): chlorination of a saturated carbon; -121
- CN(C)CC(N)CS + chlorine (ClCl) ⇌ CN(CCl)CC(N)CS + hydrogen chloride (Cl): chlorination of a saturated carbon; -139
- CN(C)CC(N)CS + methane (C) ⇌ CCN(C)C + NCCS: exchange of groups with methane; 26
- CN(C)CC(N)CS + methane (C) ⇌ CCS + CN(C)CCN: exchange of groups with methane; 25
- COCC(N)CC(C)C + chlorine (ClCl) ⇌ COCC(N)(Cl)CC(C)C + hydrogen chloride (Cl): chlorination of a saturated carbon; -141
- COCC(N)CC(C)C + methane (C) ⇌ propane (CCC) + CCC(N)COC: exchange of groups with methane; 17
- COCC(N)CC(C)C + chlorine (ClCl) ⇌ COCC(N)CC(C)CCl + hydrogen chloride (Cl): chlorination of a saturated carbon; -117
- COCC(N)CC(C)C + methane (C) ⇌ CC(C)CC(C)N + dimethyl ether (COC): exchange of groups with methane; 27
- COCC(N)CC(N)=O + methane (C) ⇌ acetamide (CC(N)=O) + COCC(C)N: exchange of groups with methane; 20
- COCC(N)CC(N)=O + chlorine (ClCl) ⇌ COC(Cl)C(N)CC(N)=O + hydrogen chloride (Cl): chlorination of a saturated carbon; -146
- COCC(N)CC(N)=O + methane (C) ⇌ CC(N)CC(N)=O + dimethyl ether (COC): exchange of groups with methane; 28
- COCC(N)CC(N)=O + water (O) ⇌ COCC(N)CC(=O)O + ammonia (N): hydrolysis of the C(=O)-N bond; 5
- COCC(N)COC + chlorine (ClCl) ⇌ COCC(N)C(Cl)OC + hydrogen chloride (Cl): chlorination of a saturated carbon; -144
- COCC(N)COC + methane (C) ⇌ dimethyl ether (COC) + COCC(C)N: exchange of groups with methane; 23
- COCC(N)COC + methane (C) ⇌ CCOC + COCCN: exchange of groups with methane; 24
- COCC(N)COC + chlorine (ClCl) ⇌ COCC(N)(Cl)COC + hydrogen chloride (Cl): chlorination of a saturated carbon; -141
- COCC(N)C[N+](=O)[O-] + chlorine (ClCl) ⇌ COCC(N)(Cl)C[N+](=O)[O-] + hydrogen chloride (Cl): chlorination of a saturated carbon; -133
- COCC(N)C[N+](=O)[O-] + methane (C) ⇌ CCOC + NCC[N+](=O)[O-]: exchange of groups with methane; 25
- COCC(N)C[N+](=O)[O-] + methane (C) ⇌ CC[N+](=O)[O-] + COCCN: exchange of groups with methane; 24
- COCC(N)C[N+](=O)[O-] + chlorine (ClCl) ⇌ NC(COCCl)C[N+](=O)[O-] + hydrogen chloride (Cl): chlorination of a saturated carbon; -131
- CS(=O)(=O)CC(N)CF + methane (C) ⇌ CCS(C)(=O)=O + NCCF: exchange of groups with methane; 19
- CS(=O)(=O)CC(N)CF + chlorine (ClCl) ⇌ CS(=O)(=O)C(Cl)C(N)CF + hydrogen chloride (Cl): chlorination of a saturated carbon; -107
- CS(=O)(=O)CC(N)CF + chlorine (ClCl) ⇌ CS(=O)(=O)CC(N)C(F)Cl + hydrogen chloride (Cl): chlorination of a saturated carbon; -130
- CS(=O)(=O)CC(N)CF + methane (C) ⇌ CC(N)CF + dimethyl sulfone (CS(C)(=O)=O): exchange of groups with methane; 8
- CSCC(N)CC(=O)O + chlorine (ClCl) ⇌ CSC(Cl)C(N)CC(=O)O + hydrogen chloride (Cl): chlorination of a saturated carbon; -120
- CSCC(N)CC(=O)O + methane (C) ⇌ CCSC + NCCC(=O)O: exchange of groups with methane; 29
- CSCC(N)CC(=O)O + methylamine (CN) ⇌ CNC(=O)CC(N)CSC + water (O): condensation of the acid with methylamine; -27
- CSCC(N)CC(=O)O + hydrogen peroxide (OO) ⇌ CS(=O)CC(N)CC(=O)O + water (O): oxidation of the sulfur atom with hydrogen peroxide; -219
- CSCC(N)CC(C)C + methane (C) ⇌ propane (CCC) + CCC(N)CSC: exchange of groups with methane; 17
- CSCC(N)CC(C)C + hydrogen peroxide (OO) ⇌ CC(C)CC(N)CS(C)=O + water (O): oxidation of the sulfur atom with hydrogen peroxide; -218
- CSCC(N)CC(C)C + chlorine (ClCl) ⇌ CSCC(N)CC(C)(C)Cl + hydrogen chloride (Cl): chlorination of a saturated carbon; -132
- CSCC(N)CC(C)C + methane (C) ⇌ CC(C)CC(C)N + dimethyl sulfide (CSC): exchange of groups with methane; 19
- CSCC(N)CCN + methane (C) ⇌ ethylamine (CCN) + CSCC(C)N: exchange of groups with methane; 13
- CSCC(N)CCN + chlorine (ClCl) ⇌ CSCC(N)(Cl)CCN + hydrogen chloride (Cl): chlorination of a saturated carbon; -153
- CSCC(N)CCN + chlorine (ClCl) ⇌ CSCC(N)CC(N)Cl + hydrogen chloride (Cl): chlorination of a saturated carbon; -148
- CSCC(N)CCN + methane (C) ⇌ CCCN + CSCCN: exchange of groups with methane; 28
- CSCC(N)CCO + chlorine (ClCl) ⇌ CSC(Cl)C(N)CCO + hydrogen chloride (Cl): chlorination of a saturated carbon; -126
- CSCC(N)CCO + methane (C) ⇌ CCSC + NCCCO: exchange of groups with methane; 25
- CSCC(N)CCO ⇌ C=CC(N)CSC + water (O): loss of water; 46
- CSCC(N)CCO ⇌ CSCC(N)CC=O + hydrogen ([H][H]): loss of hydrogen from the alcohol; 72